**Calculated electron affinities of radicals (gas phase, 298.15 K, machine-learned potential, ±1.8 kJ/mol)**

{"radical": "CSCS[CH]C#N", "anion": "CSCS[CH-]C#N", "electron_affinity_kj_per_mol": 201.1}